Geometry, calculated (isolated molecules, Å, at the energy minimum):

c1ccc(CC[C@@H]2CCC[C@H]3C[C@@H]23)cc1, C15H20:

Rotational constants (GHz): 1.180, 0.334, 0.319

35
c1ccc(CC[C@@H]2CCC[C@H]3C[C@@H]23)cc1 C15H20
C -1.587 1.296 -2.288
H 3.307 -2.522 -0.767
C -1.277 -0.245 1.217
H -1.001 3.287 -2.837
C 2.641 -1.985 2.508
C -1.382 2.756 -1.962
H -1.959 -0.605 -1.241
C -0.913 2.106 0.406
H 0.381 0.455 0.078
C -0.466 2.974 -0.761
H -0.505 -0.387 -3.260
H 0.569 2.728 -1.018
H 3.136 -1.913 3.467
H -1.376 -2.271 1.929
C 0.600 -1.933 1.202
H 0.687 -1.653 3.328
C 3.385 -2.230 1.358
C -0.427 0.367 -2.490
H 0.856 -2.249 -0.901
H -1.258 -2.147 0.185
H -2.356 3.193 -1.726
H -2.368 -0.156 1.211
C -0.888 -1.724 1.120
C 1.356 -2.180 0.057
H -2.448 1.094 -2.912
C -0.700 0.625 0.104
H -0.367 2.367 1.315
H 0.569 0.764 -2.344
H -1.975 2.289 0.603
C -1.279 0.238 -1.253
H 4.457 -2.345 1.418
C 2.737 -2.329 0.131
C 1.261 -1.839 2.428
H -0.476 4.029 -0.486
H -0.933 0.144 2.179

c1ccc(CC[C@@H]2CCCC[C@@H]3CCCC[C@@H]32)cc1, C19H28:

Rotational constants (GHz): 0.580, 0.241, 0.232

47
c1ccc(CC[C@@H]2CCCC[C@@H]3CCCC[C@@H]32)cc1 C19H28
H 0.664 1.925 -2.847
H 1.401 -0.247 -3.012
H -0.702 -3.326 -3.280
C -1.607 1.311 0.863
H -0.912 0.443 -2.819
H -1.115 -0.985 -0.156
C -1.737 -1.538 -2.648
H -2.496 1.397 0.231
H 0.185 3.036 -0.112
H -0.927 2.029 3.840
C -0.384 1.001 -0.009
H 2.424 1.139 -0.497
H 0.087 -1.835 -3.746
H 1.531 3.139 -1.952
H -2.345 -2.096 -1.928
C -1.888 0.303 1.984
H 1.049 1.771 5.291
C -0.710 0.113 2.900
H 1.357 -2.936 -1.931
H -2.331 -1.445 -3.558
C 1.072 2.153 -1.859
C 0.753 -1.030 -1.099
C -0.458 -2.321 -2.932
C 0.061 -1.048 2.854
H -2.180 -0.661 1.568
C -0.063 2.252 -0.832
C 2.154 1.118 -1.556
H -0.087 -3.004 -0.933
H 1.764 -2.105 3.620
C 1.178 -1.198 3.671
H -0.216 -1.842 2.171
C -1.427 -0.161 -2.068
C 0.778 0.979 4.606
H 0.455 0.830 0.673
H 2.665 -0.918 -2.013
H 1.238 -1.185 -0.127
H -1.459 2.295 1.317
C -0.336 1.123 3.788
C 0.431 -2.408 -1.691
C -0.567 -0.297 -0.811
H -0.972 2.591 -1.337
H 2.407 -0.298 5.185
H 3.055 1.395 -2.107
C 1.541 -0.184 4.548
H -2.357 0.361 -1.831
C 1.765 -0.297 -1.982
H -2.743 0.662 2.562

c1ccc(CC[C@@H]2CCCNCC2)cc1, C14H21N:

Rotational constants (GHz): 1.766, 0.219, 0.209

36
c1ccc(CC[C@@H]2CCCNCC2)cc1 C14H21N
H -2.079 -2.233 1.687
C 0.920 -3.756 1.589
H 1.262 -4.563 2.238
C 0.368 -0.884 0.610
H -0.897 1.559 1.032
C 1.987 -2.669 1.575
H 1.280 0.972 0.005
C -1.219 2.553 -2.172
H -1.510 -1.333 -0.388
H 0.464 0.129 -1.295
H -0.767 -3.935 2.722
C -0.834 1.292 -0.025
C -0.688 -1.869 0.091
H -1.749 0.752 -0.273
H -1.689 1.665 -2.576
C 1.757 -1.530 0.585
C -0.151 3.694 -0.355
C -0.487 4.832 -2.453
H 0.124 -0.611 1.642
C 0.385 0.391 -0.234
H -1.462 3.682 -3.980
H 0.214 3.702 0.665
C -1.091 3.688 -2.964
C -0.018 4.832 -1.144
H -0.384 5.715 -3.067
N -0.335 -3.242 2.130
C -0.750 2.540 -0.858
H 0.449 5.718 -0.736
H 2.509 -0.761 0.774
H -0.229 -2.471 -0.697
H -1.802 -3.613 0.625
C -1.305 -2.782 1.145
H 1.937 -1.890 -0.434
H 0.796 -4.191 0.587
H 2.959 -3.123 1.362
H 2.035 -2.261 2.587

c1ccc(CC[C@@H]2CCNC2)cc1, C12H17N:

Rotational constants (GHz): 1.694, 0.410, 0.387

30
c1ccc(CC[C@@H]2CCNC2)cc1 C12H17N
H -0.075 -4.080 1.059
H -0.679 3.201 0.008
C -0.451 -3.416 0.293
C -0.450 2.552 0.854
C -1.714 -3.620 -0.249
H 1.734 0.066 1.347
C -1.394 -1.704 -1.675
H 2.215 2.142 2.664
C 0.704 -0.314 -1.593
H 0.750 1.838 -1.536
H -3.161 -2.917 -1.671
C 0.335 -2.355 -0.150
C 0.666 3.133 1.725
C 0.088 1.176 0.392
N 1.323 1.933 2.236
C -2.182 -2.761 -1.238
H -0.868 1.156 -1.527
H -0.546 0.388 0.800
C -0.125 -1.485 -1.135
C 0.140 1.030 -1.121
H 0.757 -0.312 -2.683
H -1.764 -1.042 -2.448
H 1.726 -0.430 -1.228
H 1.341 3.742 1.107
H -2.326 -4.442 0.092
C 1.466 1.083 1.060
H 1.320 -2.203 0.275
H 0.297 3.753 2.540
H 2.233 1.459 0.363
H -1.360 2.430 1.438